## Calculated enthalpies of isomers of C8H10N2O (isolated molecules, 298.15 K, machine-learned potential, ±0.9 kJ/mol)

| isomer | enthalpy above the lowest of these (kJ/mol) |
| --- | --- |
| C/N=C(/CO)c1ccncc1 | 0.0 |
| C/N=C(\CO)c1ccncc1 | 19.4 |